Isomers (calculated, gas phase, 298.15 K)

C11H9Cl (±0.2 kcal/mol)

isomer                 ΔH relative to the lowest isomer listed (kcal/mol)
C#CCc1cccc(/C=C/Cl)c1  0.0
C#CCc1cccc(/C=C\Cl)c1  1.7

C5H7NO3S (±0.2 kcal/mol)

isomer                    ΔH relative to the lowest isomer listed (kcal/mol)
C[S@@](=O)CC(=O)/N=C/C=O  0.0
C[S@@](=O)CC(=O)/N=C\C=O  1.7

C6H8FNO3 (±0.2 kcal/mol)

isomer                           ΔH relative to the lowest isomer listed (kcal/mol)
C=C[C@@H](O/C=C/CF)[N+](=O)[O-]  0.0
C=C[C@@H](O/C=C\CF)[N+](=O)[O-]  1.2

C10H20SSi (±0.5 kcal/mol)

isomer                                ΔH relative to the lowest isomer listed (kcal/mol)
C[Si](C)(C)[C@@H]1S[C@H]2CCCC[C@H]21  0.0
CS[C@@H]1C=CCC[C@H]1[Si](C)(C)C       3.5
C=C[C@@H](S/C=C\CC)[Si](C)(C)C        19.5
C=C[C@@H](S)C[C@@H](C=C)[Si](C)(C)C   20.6

C11H16NP (±0.2 kcal/mol)

isomer                        ΔH relative to the lowest isomer listed (kcal/mol)
CP(C)[C@@H]1C[N@@]1Cc1ccccc1  0.0
CP(C)[C@@H]1C[N@]1Cc1ccccc1   0.9

C10H9N3O5 (±0.8 kcal/mol)

isomer                                 ΔH relative to the lowest isomer listed (kcal/mol)
COC(=O)[C@@H](O)n1nc2ccc(C(=O)O)cc2n1  0.0
COC(=O)Oc1c(O)ccc2nc(OC)nnc12          21.5

C14H20F2N4O2 (±0.3 kcal/mol)

isomer                                               ΔH relative to the lowest isomer listed (kcal/mol)
CC(C)[C@@]1(C(F)F)[C@H](CN)CC[C@@H]1C(=O)Oc1cncnn1   0.0
CC(C)[C@@]1(C(F)F)[C@H](CN)CC[C@H]1C(=O)Oc1cncnn1    0.3
CC(C)[C@@]1(C(F)F)[C@@H](CN)CC[C@@H]1C(=O)Oc1cncnn1  0.7
CC(C)[C@@]1(C(F)F)[C@@H](CN)CC[C@H]1C(=O)Oc1cncnn1   1.2

C11H22N2 (±0.2 kcal/mol)

isomer                             ΔH relative to the lowest isomer listed (kcal/mol)
CC[C@@H]1C[C@@H]2CCCCC[C@]2(N)N1   0.0
CC[C@@H]1C[C@@H]2CCCCC[C@@]2(N)N1  0.6
CC[C@@H]1C[C@H]2CCCCC[C@]2(N)N1    1.6
CC[C@@H]1C[C@H]2CCCCC[C@@]2(N)N1   1.9